Enthalpies of isomers, computed (gas phase, 298.15 K)

C14H13NO3 (±0.3 kcal/mol):

| isomer | ΔH relative to the lowest isomer listed (kcal/mol) |
| --- | --- |
| COC(=O)/C=C\c1cc2ccc(OC)cc2cn1 | 5.3 |
| COC(=O)/C=C/c1cc2ccc(OC)cc2cn1 | 0.0 |

C9H8ClN3O4S2 (±0.8 kcal/mol):

| isomer | ΔH relative to the lowest isomer listed (kcal/mol) |
| --- | --- |
| CS(=O)(=O)c1cnc(Cl)c2c(S(C)(=O)=O)nncc12 | 33.2 |
| CS(=O)(=O)c1c(Cl)nc(S(N)(=O)=O)c2cccnc12 | 0.0 |

C9H10F6N4O (±0.3 kcal/mol):

| isomer | ΔH relative to the lowest isomer listed (kcal/mol) |
| --- | --- |
| NC[C@H]1c2nn[nH]c2[C@@H](OC(F)(F)F)C[C@H]1C(F)(F)F | 1.6 |
| NC[C@H]1c2nn[nH]c2[C@H](OC(F)(F)F)C[C@H]1C(F)(F)F | 1.0 |
| NC[C@H]1c2nn[nH]c2[C@@H](OC(F)(F)F)C[C@@H]1C(F)(F)F | 0.1 |
| NC[C@H]1c2nn[nH]c2[C@H](OC(F)(F)F)C[C@@H]1C(F)(F)F | 0.0 |

C10H15N (±0.2 kcal/mol):

| isomer | ΔH relative to the lowest isomer listed (kcal/mol) |
| --- | --- |
| C=CCCN(C)/C=C\C#CC | 0.5 |
| C=CCCN(C)/C=C/C#CC | 0.0 |

C10H20N4O5 (±0.3 kcal/mol):

| isomer | ΔH relative to the lowest isomer listed (kcal/mol) |
| --- | --- |
| CC(C)(C)[C@H](N)[C@@]1(O)CC[C@H]([N+](=O)[O-])[C@H]([N+](=O)[O-])N1 | 2.4 |
| CC(C)(C)[C@H](N)[C@]1(O)CC[C@H]([N+](=O)[O-])[C@H]([N+](=O)[O-])N1 | 2.0 |
| CC(C)(C)[C@H](N)[C@]1(O)CC[C@@H]([N+](=O)[O-])[C@H]([N+](=O)[O-])N1 | 1.5 |
| CC(C)(C)[C@H](N)[C@]1(O)CC[C@@H]([N+](=O)[O-])[C@@H]([N+](=O)[O-])N1 | 0.0 |

C6H9BrO (±0.18 kcal/mol):

| isomer | ΔH relative to the lowest isomer listed (kcal/mol) |
| --- | --- |
| C=C(C)C/C(O)=C\Br | 2.9 |
| C=C(C)C/C(O)=C/Br | 0.0 |